Bonds broken and formed (computed, isolated molecules, 298.15 K, bond dissociation enthalpies in kJ/mol, ±2 kJ/mol):

NCN1CCC(C2CC2)CC1=O + Cl → NCl + CN1CCC(C2CC2)CC1=O; broken N-C in NCN1CCC(C2CC2)CC1=O 344.8, Cl-H in Cl 431.1; formed N-Cl in NCl 256.4, C-H in CN1CCC(C2CC2)CC1=O 391.1; ΔH 775.9 - 647.5 = 128.4 kJ/mol

NCN1CCC(C=O)CC1=O + F → NCF + O=CC1CCNC(=O)C1; broken C-N in NCN1CCC(C=O)CC1=O 375.3, F-H in F 570.3; formed C-F in NCF 475.2, N-H in O=CC1CCNC(=O)C1 452.2; ΔH 945.6 - 927.4 = 18.2 kJ/mol

NCN1CCC(N)CC1=O + S → NS + NCN1CCCCC1=O; broken N-C in NCN1CCC(N)CC1=O 362.2, S-H in S 380.5; formed N-S in NS 278.6, C-H in NCN1CCCCC1=O 414.3; ΔH 742.7 - 692.9 = 49.8 kJ/mol

NCN1CCC(O)CC1=O + ClCl → O=C1CC(O)CCN1Cl + NCCl; broken N-C in NCN1CCC(O)CC1=O 374.0, Cl-Cl in ClCl 242.0; formed N-Cl in O=C1CC(O)CCN1Cl 263.7, C-Cl in NCCl 342.8; ΔH 616.0 - 606.5 = 9.5 kJ/mol